A distorted molecule: calculated positions (Å) and forces (meV/Å, ±9); atoms in the order of the SMILES, hydrogens last

**CC(C)(C)NC(=S)NCN**

Energy above the relaxed shape: 8377 meV

25
positions, forces
C 0.146 2.245 -0.603 1522 -2721 15820
C 0.716 1.015 0.110 6656 4411 1194
C 1.176 1.261 1.656 -4793 6594 -8622
C 2.036 0.620 -0.554 3203 609 -1014
N -0.102 0.001 0.060 -5317 -2148 -93
C -1.373 -0.030 0.464 4209 -10141 -3537
S -2.285 0.773 1.247 -6894 8363 5925
N -1.933 -1.525 0.446 5064 814 -3399
C -1.521 -2.255 -0.917 -2899 2611 1517
N -0.220 -2.854 -0.543 86 -3777 -349
H -0.605 2.506 0.111 -1419 352 -205
H 0.741 2.958 -0.436 5084 5576 310
H -0.149 2.135 -1.398 -5253 -2303 -14697
H 1.650 2.158 1.761 1965 2519 -355
H 1.661 0.645 2.091 5578 -8475 4916
H 0.314 1.532 2.036 -4450 381 2886
H 1.875 0.446 -1.646 234 56 652
H 2.975 1.493 -0.489 -3037 -2310 -17
H 2.518 -0.329 -0.127 -867 1250 -436
H 0.223 -0.840 -0.212 1376 -3513 -1020
H -2.894 -1.506 0.619 -1693 404 -152
H -1.562 -1.327 -1.802 873 -3079 2245
H -2.494 -2.852 -1.031 1889 -10 -528
H -0.359 -3.562 0.299 -167 2454 -1832
H 0.152 -3.602 -1.241 -951 2088 793